Electron affinities of radicals (computed, isolated molecules, 298.15 K, from a machine-learned potential, ±2 kJ/mol):

radical: anion, electron affinity (kJ/mol)
[O]P(=O)(O)OCC(O)c1ccc(C(F)(F)F)cc1: O=P([O-])(O)OCC(O)c1ccc(C(F)(F)F)cc1, 483
[O]P(=O)(O)OCC(O)c1ccco1: O=P([O-])(O)OCC(O)c1ccco1, 471
[C]#CCc1ccnc(O)c1: [C-]#CCc1ccnc(O)c1, 316
C#CCc1ccnc([O])c1: C#CCc1ccnc([O-])c1, 270
[C]#Cc1ccnc(O)c1: [C-]#Cc1ccnc(O)c1, 351
C#Cc1ccnc([O])c1: C#Cc1ccnc([O-])c1, 285
C=C(C)c1ccnc([O])c1: C=C(C)c1ccnc([O-])c1, 267
[CH2]C(=O)Cc1ccnc(O)c1: [CH2-]C(=O)Cc1ccnc(O)c1, 216
CC(=O)[CH]c1ccnc(O)c1: CC(=O)[CH-]c1ccnc(O)c1, 245
CC(=O)Cc1ccnc([O])c1: CC(=O)Cc1ccnc([O-])c1, 288